**Heats of reaction (computed, gas phase, 298.15 K, ±3 kJ/mol)**

| reaction | type | ΔH (kJ/mol) | ΔG (kJ/mol) |
| --- | --- | --- | --- |
| COP(=O)(OC)OC=CCC(F)(F)F + water, O ⇌ COP(=O)(OC)OCC(O)CC(F)(F)F | addition of water to the C=C bond | -52.4 | -1.2 |
| COP(=O)(OC)OC=CCC(F)(F)F + water, O ⇌ COP(=O)(OC)OC(O)CCC(F)(F)F | addition of water to the C=C bond | -85.1 | -36.5 |
| COP(=O)(OC)OC=CCF + water, O ⇌ COP(=O)(OC)OCC(O)CF | addition of water to the C=C bond | -59.0 | -6.1 |
| COP(=O)(OC)OC=CCF + water, O ⇌ COP(=O)(OC)OC(O)CCF | addition of water to the C=C bond | -91.5 | -40.4 |
| COc1ccc(C=CCC=O)cc1 + hydrogen, [H][H] ⇌ COc1ccc(C=CCCO)cc1 | hydrogenation of the C=O bond | -77.6 | -39.2 |
| COc1ccc(C=CCC=O)cc1 + nitric acid, O[N+](=O)[O-] ⇌ COc1ccc(C=CCC=O)c([N+](=O)[O-])c1 + water, O | nitration of the aromatic ring with nitric acid | -115.1 | -107.8 |